**Computed bond strengths (isolated molecules, 298.15 K, ±0.4 kcal/mol)**

[N-]=[N+]=CC(=O)C[SiH3]:

| bond | radicals formed | bond dissociation enthalpy (kcal/mol) |
| --- | --- | --- |
| C-C | [CH]=[N+]=[N-] + O=[C]C[SiH3] | 87.7 |
| C-C | [N-]=[N+]=C[C]=O + [CH2][SiH3] | 81.7 |
| C-Si | [CH2]C(=O)C=[N+]=[N-] + [SiH3] | 81.7 |
| C-H | [N-]=[N+]=[C]C(=O)C[SiH3] + [H] (hydrogen atom) | 104.3 |
| C-H | [N-]=[N+]=CC(=O)[CH][SiH3] + [H] (hydrogen atom) | 95.0 |
| Si-H | [N-]=[N+]=CC(=O)C[SiH2] + [H] (hydrogen atom) | 92.2 |

CC(=O)OCC(=O)Cl:

| bond | radicals formed | bond dissociation enthalpy (kcal/mol) |
| --- | --- | --- |
| C-C | [CH3] (methyl radical) + O=[C]OCC(=O)Cl | 97.0 |
| C-O | C[C]=O (acetyl radical) + [O]CC(=O)Cl | 101.5 |
| C-O | CC([O])=O + [CH2]C(=O)Cl | 81.9 |
| C-C | [CH2]OC(C)=O + O=[C]Cl | 83.9 |
| C-Cl | CC(=O)OC[C]=O + [Cl] (chlorine atom) | 84.2 |
| C-H | [CH2]C(=O)OCC(=O)Cl + [H] (hydrogen atom) | 98.7 |
| C-H | CC(=O)O[CH]C(=O)Cl + [H] (hydrogen atom) | 91.3 |

CC(C)CC(=O)Cl:

| bond | radicals formed | bond dissociation enthalpy (kcal/mol) |
| --- | --- | --- |
| C-C | [CH3] (methyl radical) + C[CH]CC(=O)Cl | 89.2 |
| C-C | C[CH]C (isopropyl radical) + [CH2]C(=O)Cl | 84.5 |
| C-C | [CH2]C(C)C + O=[C]Cl | 87.8 |
| C-Cl | CC(C)C[C]=O + [Cl] (chlorine atom) | 84.7 |
| C-H | [CH2]C(C)CC(=O)Cl + [H] (hydrogen atom) | 102.0 |
| C-H | C[C](C)CC(=O)Cl + [H] (hydrogen atom) | 96.6 |
| C-H | CC(C)[CH]C(=O)Cl + [H] (hydrogen atom) | 93.3 |